Deprotonation enthalpies of C#CC1CCCC(C)N1 (calculated, gas phase, 298.15 K, ±2 kJ/mol):

ion formed: atom, deprotonation enthalpy (kJ/mol)
- [C-]#CC1CCCC(C)N1: C, 1571
- C#CC1CCCC(C)[N-]1: N, 1604